Conformers (computed, gas phase, atoms numbered as in the SMILES, hydrogens last, machine-learned potential, ±0.1 kcal/mol):

C=C/C=C/N[C@H](C=C)N(C)C:

conformer	shape	energy above the lowest (kcal/mol)
1	C1-C2-C3-C4 180°; C3-C4-N5-C6 -158°; C4-N5-C6-C7 -153°; N5-C6-C7-C8 15°; N5-C6-N9-C10 60°	0.00
2	C1-C2-C3-C4 -179°; C3-C4-N5-C6 152°; C4-N5-C6-C7 -172°; N5-C6-C7-C8 130°; N5-C6-N9-C10 67°	0.40
3	C1-C2-C3-C4 180°; C3-C4-N5-C6 -18°; C4-N5-C6-C7 -158°; N5-C6-C7-C8 130°; N5-C6-N9-C10 -167°	0.45
4	C1-C2-C3-C4 -179°; C3-C4-N5-C6 150°; C4-N5-C6-C7 -72°; N5-C6-C7-C8 108°; N5-C6-N9-C10 -63°	0.53
5	C1-C2-C3-C4 -179°; C3-C4-N5-C6 -14°; C4-N5-C6-C7 -126°; N5-C6-C7-C8 21°; N5-C6-N9-C10 -65°	0.54

C=C/C=C/N[C@H](C=C)OC:

conformer	shape	energy above the lowest (kcal/mol)
1	C1-C2-C3-C4 -180°; C3-C4-N5-C6 153°; C4-N5-C6-C7 -92°; N5-C6-C7-C8 16°; N5-C6-O9-C10 -66°	0.00
2	C1-C2-C3-C4 -179°; C3-C4-N5-C6 148°; C4-N5-C6-C7 -90°; N5-C6-C7-C8 -122°; N5-C6-O9-C10 -67°	0.25
3	C1-C2-C3-C4 179°; C3-C4-N5-C6 0°; C4-N5-C6-C7 -139°; N5-C6-C7-C8 -120°; N5-C6-O9-C10 -66°	0.35
4	C1-C2-C3-C4 179°; C3-C4-N5-C6 -4°; C4-N5-C6-C7 -85°; N5-C6-C7-C8 11°; N5-C6-O9-C10 -70°	0.51
5	C1-C2-C3-C4 180°; C3-C4-N5-C6 160°; C4-N5-C6-C7 46°; N5-C6-C7-C8 -145°; N5-C6-O9-C10 53°	1.69